Enthalpies of isomers (calculated, isolated molecules, 298.15 K)

C7H14BNO2S (±0.9 kJ/mol):

{"isomer": "C=C[C@H](S/C=C/B(O)O)N(C)C", "delta_h_relative_to_the_lowest_isomer_listed_kj_per_mol": 4}
{"isomer": "C=C[C@H](S/C=C\\B(O)O)N(C)C", "delta_h_relative_to_the_lowest_isomer_listed_kj_per_mol": 0}

C16H13FS (±3 kJ/mol):

{"isomer": "Fc1ccc(/C=C/C=C/C=C/c2cccs2)cc1", "delta_h_relative_to_the_lowest_isomer_listed_kj_per_mol": 21}
{"isomer": "Fc1ccc([C@@H]2C=C[C@H](c3cccs3)C=C2)cc1", "delta_h_relative_to_the_lowest_isomer_listed_kj_per_mol": 0}

C13H14F4N2O4 (±1.4 kJ/mol):

{"isomer": "COc1c([C@](C)(F)[N@@]2C[C@]2(C)OC(F)(F)F)ccnc1C(=O)O", "delta_h_relative_to_the_lowest_isomer_listed_kj_per_mol": 12}
{"isomer": "COc1c([C@](C)(F)[N@@]2C[C@@]2(C)OC(F)(F)F)ccnc1C(=O)O", "delta_h_relative_to_the_lowest_isomer_listed_kj_per_mol": 8}
{"isomer": "COc1c([C@](C)(F)[N@]2C[C@]2(C)OC(F)(F)F)ccnc1C(=O)O", "delta_h_relative_to_the_lowest_isomer_listed_kj_per_mol": 7}
{"isomer": "COc1c([C@](C)(F)[N@]2C[C@@]2(C)OC(F)(F)F)ccnc1C(=O)O", "delta_h_relative_to_the_lowest_isomer_listed_kj_per_mol": 0}

C19H34N2OS2 (±1.4 kJ/mol):

{"isomer": "C1CSCS[C@H](C[C@H]2CC[C@@]34CCCC[C@@H]3NCOCC[C@H]4N2)C1", "delta_h_relative_to_the_lowest_isomer_listed_kj_per_mol": 13}
{"isomer": "C1CSCS[C@H](C[C@H]2CC[C@]34CCCC[C@@H]3NCOCC[C@@H]4N2)C1", "delta_h_relative_to_the_lowest_isomer_listed_kj_per_mol": 10}
{"isomer": "C1CSCS[C@H](C[C@H]2CC[C@]34CCCC[C@@H]3NCOCC[C@H]4N2)C1", "delta_h_relative_to_the_lowest_isomer_listed_kj_per_mol": 2}
{"isomer": "C1CSCS[C@H](C[C@H]2CC[C@]34CCCC[C@H]3NCOCC[C@@H]4N2)C1", "delta_h_relative_to_the_lowest_isomer_listed_kj_per_mol": 0}

C16H14N2 (±1.2 kJ/mol):

{"isomer": "Cc1ccc(/C=N\\Cc2ccc(C#N)cc2)cc1", "delta_h_relative_to_the_lowest_isomer_listed_kj_per_mol": 22}
{"isomer": "Cc1ccc(/C=N/Cc2ccc(C#N)cc2)cc1", "delta_h_relative_to_the_lowest_isomer_listed_kj_per_mol": 0}

C8H13NO (±1.9 kJ/mol):

{"isomer": "C=CC(C=C)OC/C=C\\N", "delta_h_relative_to_the_lowest_isomer_listed_kj_per_mol": 179}
{"isomer": "C=C[C@H](OC=N)C1CCC1", "delta_h_relative_to_the_lowest_isomer_listed_kj_per_mol": 142}
{"isomer": "C=C[C@H](OC(C)=N)C1CC1", "delta_h_relative_to_the_lowest_isomer_listed_kj_per_mol": 126}
{"isomer": "C=CC[C@H](C=C)OC(C)=N", "delta_h_relative_to_the_lowest_isomer_listed_kj_per_mol": 100}
{"isomer": "C=C[C@H](OC#N)C(C)(C)C", "delta_h_relative_to_the_lowest_isomer_listed_kj_per_mol": 98}
{"isomer": "C=C[C@H](OC(C)=N)C(=C)C", "delta_h_relative_to_the_lowest_isomer_listed_kj_per_mol": 91}
{"isomer": "C=CCC[C@H](C=C)C(N)=O", "delta_h_relative_to_the_lowest_isomer_listed_kj_per_mol": 26}
{"isomer": "C=C[C@H](N=C=O)C(C)(C)C", "delta_h_relative_to_the_lowest_isomer_listed_kj_per_mol": 0}

C9H17NO2 (±0.9 kJ/mol):

{"isomer": "N[C@H]1CCCC[C@@H](C(=O)O)CC1", "delta_h_relative_to_the_lowest_isomer_listed_kj_per_mol": 1}
{"isomer": "N[C@H]1CCCC[C@H](C(=O)O)CC1", "delta_h_relative_to_the_lowest_isomer_listed_kj_per_mol": 0}

C7H13BO2 (±0.8 kJ/mol):

{"isomer": "OB(O)/C=C\\CC1CCC1", "delta_h_relative_to_the_lowest_isomer_listed_kj_per_mol": 8}
{"isomer": "OB(O)/C=C/CC1CCC1", "delta_h_relative_to_the_lowest_isomer_listed_kj_per_mol": 0}